Electron affinities of radicals (computed, isolated molecules, 298.15 K, ±0.5 kcal/mol)

{"radical": "[CH2]C(=O)Nc1nc(OC)c[nH]1", "anion": "[CH2-]C(=O)Nc1nc(OC)c[nH]1", "electron_affinity_kcal_per_mol": 51.2}
{"radical": "COC1=C[N]C(NC(C)=O)=N1", "anion": "COc1c[n-]c(NC(C)=O)n1", "electron_affinity_kcal_per_mol": 51.7}